Geometry, computed (gas phase, Å, at the energy minimum)

**CC(C)(CC#N)/C(=N/O)[C@@H]1CN[C@H]2CCS[C@H]21, C12H19N3OS**

Rotational constants (GHz): 0.884, 0.244, 0.222

36
CC(C)(CC#N)/C(=N/O)[C@@H]1CN[C@H]2CCS[C@H]21
C -0.7589 -2.7597 0.1610
C 0.3736 -2.0915 -0.6255
C 1.6591 -2.0718 0.2087
C 0.6217 -2.8753 -1.9271
C 1.0019 -4.2622 -1.6590
N 1.2982 -5.3553 -1.4262
C -0.0230 -0.6623 -0.9582
N -0.0480 -0.3575 -2.2008
O -0.4129 0.9854 -2.4177
C -0.3566 0.2720 0.1728
C -1.8282 0.7639 0.1836
N -1.8069 2.0757 0.8231
C -0.5852 2.7091 0.3240
C -0.0635 3.7892 1.2511
C 0.6079 3.0850 2.4238
S 1.5526 1.7212 1.6814
C 0.4733 1.5807 0.2114
H -0.9501 -2.2397 1.0983
H -1.6811 -2.7702 -0.4213
H -0.4903 -3.7881 0.4003
H 1.9448 -3.0889 0.4758
H 1.5288 -1.5058 1.1302
H 2.4766 -1.6203 -0.3544
H 1.4119 -2.4029 -2.5079
H -0.2732 -2.8735 -2.5474
H -0.3898 1.0437 -3.3753
H -0.1770 -0.2540 1.1075
H -2.1969 0.8732 -0.8336
H -2.4844 0.0816 0.7207
H -1.7175 1.9437 1.8255
H -0.7952 3.0978 -0.6728
H 0.6776 4.3873 0.7214
H -0.8691 4.4471 1.5783
H 1.3006 3.7304 2.9581
H -0.1186 2.7000 3.1393
H 1.0979 1.6923 -0.6690

**C=Cc1ccc(/N=N/C(=O)c2ncnc3c2CCCC3)cc1, C17H16N4O**

Rotational constants (GHz): 0.951, 0.101, 0.096

38
C=Cc1ccc(/N=N/C(=O)c2ncnc3c2CCCC3)cc1
C -7.5235 -0.8353 1.0166
C -6.5827 -1.7785 1.1238
C -5.1585 -1.6315 0.8030
C -4.3236 -2.7430 0.9260
C -2.9676 -2.6519 0.6381
C -2.4346 -1.4426 0.2135
N -1.0390 -1.4525 -0.0609
N -0.5986 -0.3848 -0.5297
C 0.7934 -0.4530 -0.8669
O 1.1768 -1.1097 -1.7999
C 1.6650 0.4312 -0.0302
N 1.1340 0.7654 1.1500
C 1.9018 1.5003 1.9450
N 3.1305 1.9326 1.6787
C 3.6479 1.6030 0.4908
C 2.9384 0.8325 -0.4441
C 3.5318 0.4827 -1.7862
C 4.7443 1.3397 -2.1278
C 5.7041 1.3993 -0.9495
C 5.0343 2.1132 0.2145
C -3.2508 -0.3140 0.0899
C -4.5962 -0.4144 0.3833
H -7.3066 0.1635 0.6654
H -8.5478 -1.0502 1.2809
H -6.8736 -2.7610 1.4778
H -4.7423 -3.6856 1.2521
H -2.3110 -3.5048 0.7332
H 1.4875 1.7728 2.9062
H 3.8144 -0.5723 -1.7761
H 2.7676 0.5679 -2.5564
H 5.2330 0.9315 -3.0119
H 4.4223 2.3539 -2.3793
H 5.9776 0.3830 -0.6538
H 6.6259 1.9141 -1.2181
H 4.9528 3.1819 -0.0034
H 5.6082 2.0313 1.1366
H -2.8149 0.6223 -0.2250
H -5.2204 0.4631 0.2937

**C#CC[C@@H]1CC[C@H]1c1cccs1, C11H12S**

Rotational constants (GHz): 1.483, 0.551, 0.445

24
C#CC[C@@H]1CC[C@H]1c1cccs1
C -1.5382 -3.3280 -1.1825
C -1.2127 -2.2310 -1.5630
C -0.7912 -0.8984 -1.9915
C 0.3758 -0.3542 -1.1780
C 1.6607 -1.1869 -0.9998
C 1.7720 -0.6135 0.4304
C 0.2609 -0.3041 0.3688
C -0.2702 0.9292 1.0081
C 0.4085 1.9528 1.6105
C -0.4427 3.0015 2.0614
C -1.7573 2.7595 1.7910
S -1.9642 1.2550 0.9966
H -1.8378 -4.2941 -0.8605
H -1.6389 -0.2137 -1.9097
H -0.5154 -0.9348 -3.0473
H 0.6253 0.6442 -1.5422
H 2.4814 -1.0043 -1.6891
H 1.4292 -2.2513 -0.9801
H 2.1174 -1.2691 1.2254
H 2.3601 0.3034 0.4359
H -0.2999 -1.1821 0.6976
H 1.4808 1.9547 1.7340
H -0.0934 3.8894 2.5651
H -2.6101 3.3756 2.0189